Calculated positions (Å), molecules relaxed and distorted. Atoms in the order of the SMILES, hydrogens last

C=CC[C@H](c1ccccc1)C1CCC1:

Relaxed:
{"atoms": ["C", "C", "C", "C", "C", "C", "C", "C", "C", "C", "C", "C", "C", "C", "H", "H", "H", "H", "H", "H", "H", "H", "H", "H", "H", "H", "H", "H", "H", "H", "H", "H"],
 "positions": [[2.975, 1.034, -2.364], [1.69, 0.878, -2.048], [1.081, 1.329, -0.758], [0.498, 0.17, 0.064], [-0.612, -0.554, -0.658], [-1.773, 0.117, -1.05], [-2.807, -0.558, -1.686], [-2.699, -1.921, -1.944], [-1.55, -2.601, -1.562], [-0.516, -1.919, -0.925], [0.024, 0.663, 1.422], [1.074, 1.164, 2.441], [0.245, 0.489, 3.555], [-0.425, -0.38, 2.468], [3.663, 1.526, -1.687], [3.372, 0.681, -3.304], [1.029, 0.376, -2.746], [1.834, 1.846, -0.158], [0.282, 2.049, -0.959], [1.305, -0.551, 0.239], [-1.873, 1.178, -0.855], [-3.699, -0.021, -1.98], [-3.504, -2.447, -2.438], [-1.455, -3.659, -1.759], [0.379, -2.451, -0.631], [-0.757, 1.417, 1.291], [2.027, 0.651, 2.29], [1.255, 2.234, 2.511], [-0.465, 1.187, 3.996], [0.783, -0.018, 4.352], [0.111, -1.32, 2.325], [-1.489, -0.591, 2.556]]}

880.8 kJ/mol higher:
{"atoms": ["C", "C", "C", "C", "C", "C", "C", "C", "C", "C", "C", "C", "C", "C", "H", "H", "H", "H", "H", "H", "H", "H", "H", "H", "H", "H", "H", "H", "H", "H", "H", "H"],
 "positions": [[3.071, 0.967, -2.36], [1.572, 0.937, -2.067], [1.072, 1.422, -0.739], [0.485, 0.02, -0.116], [-0.642, -0.504, -0.54], [-1.669, 0.118, -1.133], [-2.772, -0.615, -1.647], [-2.68, -1.959, -1.938], [-1.584, -2.609, -1.497], [-0.596, -1.941, -0.87], [0.091, 0.789, 1.517], [1.007, 1.008, 2.361], [0.163, 0.556, 3.444], [-0.432, -0.394, 2.553], [3.75, 1.515, -1.82], [3.375, 0.648, -3.252], [1.174, 0.402, -2.841], [1.885, 1.867, -0.126], [0.221, 1.929, -0.97], [1.393, -0.483, 0.26], [-1.792, 1.179, -0.688], [-3.797, -0.031, -1.94], [-3.48, -2.522, -2.478], [-1.507, -3.645, -1.804], [0.489, -2.411, -0.555], [-0.754, 1.45, 1.393], [2.077, 0.667, 2.357], [1.209, 2.228, 2.591], [-0.488, 1.156, 3.963], [0.789, -0.192, 4.343], [0.028, -1.424, 2.19], [-1.4, -0.638, 2.545]]}

C[S@](=O)C/C(N)=N/O:

Relaxed:
{"atoms": ["C", "S", "O", "C", "C", "N", "N", "O", "H", "H", "H", "H", "H", "H", "H", "H"],
 "positions": [[-1.868, 0.809, 0.282], [-1.771, -0.848, -0.394], [-1.566, -1.77, 0.758], [-0.152, -0.674, -1.208], [0.921, -0.208, -0.286], [1.227, -0.998, 0.781], [1.497, 0.901, -0.597], [2.471, 1.201, 0.392], [-2.807, 0.863, 0.827], [-1.861, 1.528, -0.535], [-1.027, 0.978, 0.951], [0.058, -1.673, -1.588], [-0.264, 0.022, -2.037], [0.467, -1.57, 1.122], [1.824, -0.574, 1.471], [2.851, 2.014, 0.056]]}

11.9 kJ/mol higher:
{"atoms": ["C", "S", "O", "C", "C", "N", "N", "O", "H", "H", "H", "H", "H", "H", "H", "H"],
 "positions": [[-1.876, 0.838, 0.314], [-1.755, -0.819, -0.398], [-1.561, -1.776, 0.746], [-0.113, -0.673, -1.213], [0.917, -0.223, -0.305], [1.225, -1.01, 0.781], [1.463, 0.906, -0.583], [2.486, 1.198, 0.378], [-2.828, 0.852, 0.822], [-1.884, 1.518, -0.511], [-1.015, 1.002, 0.963], [0.053, -1.682, -1.593], [-0.274, -0.006, -2.041], [0.478, -1.579, 1.095], [1.822, -0.571, 1.495], [2.861, 2.008, 0.052]]}

C=C[C@H](OC/C=C\C(=O)O)S(C)(=O)=O:

155.5 kJ/mol higher:
{"atoms": ["C", "C", "C", "O", "C", "C", "C", "C", "O", "O", "S", "C", "O", "O", "H", "H", "H", "H", "H", "H", "H", "H", "H", "H", "H", "H"],
 "positions": [[-0.303, -2.231, 2.406], [0.87, -1.784, 1.962], [1.003, -0.756, 0.885], [-0.234, -0.384, 0.363], [-0.301, 0.99, -0.034], [-1.649, 1.189, -0.642], [-2.171, 2.35, -1.05], [-1.44, 3.62, -0.924], [-0.337, 3.751, -0.451], [-2.318, 4.421, -1.442], [2.06, -1.388, -0.454], [1.152, -2.77, -1.069], [2.1, -0.389, -1.483], [3.278, -1.855, 0.146], [-1.23, -1.858, 2.0], [-0.345, -2.97, 3.192], [1.805, -2.151, 2.363], [1.578, 0.106, 1.246], [0.487, 1.216, -0.752], [-0.158, 1.633, 0.837], [-2.232, 0.285, -0.762], [-3.155, 2.389, -1.491], [-1.603, 5.441, -1.287], [0.167, -2.43, -1.374], [1.718, -3.131, -1.925], [1.09, -3.531, -0.298]]}

Relaxed:
{"atoms": ["C", "C", "C", "O", "C", "C", "C", "C", "O", "O", "S", "C", "O", "O", "H", "H", "H", "H", "H", "H", "H", "H", "H", "H", "H", "H"],
 "positions": [[-0.303, -2.231, 2.406], [0.87, -1.784, 1.962], [1.003, -0.756, 0.885], [-0.234, -0.384, 0.363], [-0.301, 0.99, -0.034], [-1.649, 1.189, -0.642], [-2.171, 2.35, -1.05], [-1.44, 3.62, -0.924], [-0.337, 3.751, -0.451], [-2.153, 4.657, -1.406], [2.06, -1.388, -0.454], [1.152, -2.77, -1.069], [2.1, -0.389, -1.483], [3.278, -1.855, 0.146], [-1.23, -1.858, 2.0], [-0.345, -2.97, 3.192], [1.805, -2.151, 2.363], [1.578, 0.106, 1.246], [0.487, 1.216, -0.752], [-0.158, 1.633, 0.837], [-2.232, 0.285, -0.762], [-3.155, 2.389, -1.491], [-1.603, 5.441, -1.287], [0.167, -2.43, -1.374], [1.718, -3.131, -1.925], [1.09, -3.531, -0.298]]}

CC(C)C[C@H](C#N)c1ccccc1:

Relaxed:
{"atoms": ["C", "C", "C", "C", "C", "C", "N", "C", "C", "C", "C", "C", "C", "H", "H", "H", "H", "H", "H", "H", "H", "H", "H", "H", "H", "H", "H", "H"],
 "positions": [[-0.234, 3.428, 0.548], [-0.859, 2.073, 0.862], [-2.312, 2.038, 0.406], [-0.026, 0.974, 0.208], [-0.516, -0.464, 0.466], [-0.597, -0.717, 1.909], [-0.645, -0.888, 3.051], [0.376, -1.471, -0.23], [0.118, -1.79, -1.562], [0.952, -2.66, -2.254], [2.055, -3.219, -1.617], [2.316, -2.904, -0.288], [1.48, -2.035, 0.403], [-0.241, 3.61, -0.529], [0.8, 3.476, 0.889], [-0.787, 4.233, 1.027], [-0.832, 1.923, 1.944], [-2.867, 2.874, 0.831], [-2.374, 2.117, -0.682], [-2.819, 1.123, 0.711], [1.009, 1.043, 0.547], [-0.015, 1.118, -0.876], [-1.526, -0.571, 0.07], [-0.743, -1.359, -2.058], [0.738, -2.905, -3.284], [2.703, -3.899, -2.151], [3.167, -3.342, 0.214], [1.681, -1.803, 1.441]]}

598.3 kJ/mol higher:
{"atoms": ["C", "C", "C", "C", "C", "C", "N", "C", "C", "C", "C", "C", "C", "H", "H", "H", "H", "H", "H", "H", "H", "H", "H", "H", "H", "H", "H", "H"],
 "positions": [[-0.281, 3.392, 0.635], [-0.945, 2.077, 0.853], [-2.336, 2.047, 0.366], [-0.031, 0.975, 0.218], [-0.634, -0.562, 0.583], [-0.504, -0.725, 1.873], [-0.59, -0.847, 3.116], [0.532, -1.376, -0.214], [0.065, -1.854, -1.577], [0.959, -2.711, -2.196], [2.057, -3.179, -1.618], [2.361, -2.958, -0.31], [1.586, -2.099, 0.602], [-0.372, 3.52, -0.574], [0.872, 3.448, 0.953], [-0.83, 4.191, 1.027], [-0.84, 1.88, 1.99], [-2.802, 2.852, 0.926], [-2.408, 2.026, -0.758], [-2.869, 1.093, 0.797], [0.975, 1.108, 0.505], [0.119, 1.22, -0.96], [-1.567, -0.487, 0.11], [-0.743, -1.304, -1.872], [0.701, -2.93, -3.282], [2.646, -3.9, -2.15], [3.133, -3.318, 0.201], [1.593, -1.83, 1.422]]}

NC/C=C(\C1CC1)C(F)(F)F:

967.5 kJ/mol higher:
{"atoms": ["N", "C", "C", "C", "C", "C", "C", "C", "F", "F", "F", "H", "H", "H", "H", "H", "H", "H", "H", "H", "H"],
 "positions": [[1.45, 2.023, -1.18], [1.614, 0.928, -1.129], [0.341, -0.023, -1.347], [-0.469, -0.581, -0.381], [0.071, -0.904, 1.104], [-0.819, -0.424, 2.107], [0.394, 0.333, 1.956], [-1.768, -1.207, -0.665], [-2.05, -1.266, -1.989], [-2.61, -0.612, -0.187], [-1.809, -2.356, -0.395], [1.273, 2.315, -2.311], [0.983, 2.545, -0.771], [2.342, 0.171, -1.805], [1.988, 0.593, -0.146], [-0.172, 0.166, -2.371], [0.547, -1.771, 1.254], [-1.6, 0.127, 1.881], [-0.792, -0.983, 2.967], [0.546, 1.228, 1.502], [1.26, -0.056, 2.502]]}

Relaxed:
{"atoms": ["N", "C", "C", "C", "C", "C", "C", "C", "F", "F", "F", "H", "H", "H", "H", "H", "H", "H", "H", "H", "H"],
 "positions": [[1.617, 2.154, -1.322], [1.604, 0.704, -1.125], [0.26, 0.074, -1.332], [-0.445, -0.603, -0.42], [-0.023, -0.891, 0.979], [-0.877, -0.464, 2.144], [0.442, 0.205, 1.897], [-1.768, -1.2, -0.816], [-1.999, -1.15, -2.132], [-2.8, -0.576, -0.223], [-1.838, -2.489, -0.453], [1.354, 2.383, -2.271], [0.928, 2.591, -0.722], [2.306, 0.269, -1.837], [1.983, 0.484, -0.132], [-0.168, 0.196, -2.321], [0.467, -1.848, 1.104], [-1.768, 0.104, 1.927], [-0.959, -1.147, 2.974], [0.416, 1.216, 1.519], [1.264, -0.011, 2.563]]}

C=CC[C@H]1CC[C@@H]1OC(C)=O:

508.4 kJ/mol higher:
{"atoms": ["C", "C", "C", "C", "C", "C", "C", "O", "C", "C", "O", "H", "H", "H", "H", "H", "H", "H", "H", "H", "H", "H", "H", "H", "H"],
 "positions": [[-2.834, 1.636, 0.877], [-1.686, 1.437, 0.757], [-0.771, 0.509, 1.527], [-0.384, -0.588, 0.641], [-1.382, -1.643, 0.359], [-0.515, -2.051, -0.878], [0.156, -0.628, -0.649], [1.412, -0.67, -0.912], [2.162, 0.732, -0.891], [3.598, 0.578, -0.999], [1.495, 1.608, -0.536], [-3.476, 1.16, 1.72], [-3.648, 2.319, 0.233], [-1.13, 2.029, -0.11], [0.109, 1.191, 1.831], [-1.282, 0.242, 2.487], [0.473, -1.322, 1.363], [-1.628, -2.517, 1.013], [-2.21, -1.216, -0.125], [0.282, -2.809, -0.71], [-0.85, -2.198, -1.906], [-0.227, 0.251, -1.227], [3.739, 0.192, -2.125], [3.964, -0.054, -0.389], [4.026, 1.598, -0.953]]}

Relaxed:
{"atoms": ["C", "C", "C", "C", "C", "C", "C", "O", "C", "C", "O", "H", "H", "H", "H", "H", "H", "H", "H", "H", "H", "H", "H", "H", "H"],
 "positions": [[-2.932, 1.626, 0.915], [-1.624, 1.482, 0.708], [-0.736, 0.579, 1.507], [-0.308, -0.675, 0.755], [-1.374, -1.679, 0.252], [-0.46, -1.965, -0.963], [0.185, -0.607, -0.7], [1.595, -0.566, -0.938], [2.16, 0.649, -0.821], [3.633, 0.589, -1.095], [1.544, 1.645, -0.532], [-3.437, 1.092, 1.711], [-3.531, 2.287, 0.305], [-1.145, 2.04, -0.089], [0.156, 1.132, 1.805], [-1.255, 0.272, 2.419], [0.442, -1.221, 1.331], [-1.624, -2.511, 0.904], [-2.285, -1.161, -0.046], [0.246, -2.764, -0.746], [-0.918, -2.13, -1.935], [-0.297, 0.196, -1.254], [3.8, 0.237, -2.111], [4.102, -0.122, -0.418], [4.065, 1.574, -0.965]]}